Computed bonds broken and formed (gas phase, 298.15 K, bond dissociation enthalpies in kJ/mol, machine-learned potential, ±2 kJ/mol)

O=C(NCO)c1cccc(F)c1 + OO -> OCNO + O=C(O)c1cccc(F)c1
Broken: N-C in O=C(NCO)c1cccc(F)c1 410, O-O in OO 210
Formed: N-O in OCNO 272, C-O in O=C(O)c1cccc(F)c1 459
ΔH = 620 - 731 = -111 kJ/mol